Enthalpies of isomers, computed (isolated molecules, 298.15 K, machine-learned potential, ±0.9 kJ/mol)

C7H11ClO2

isomer: enthalpy above the lowest of these (kJ/mol)
O[C@]12CCC[C@H]1C[C@H](Cl)O2: 0.0
O[C@]12CCC[C@H]1C[C@@H](Cl)O2: 13.9
O[C@]12CCC[C@@H]1C[C@@H](Cl)O2: 60.0
O[C@]12CCC[C@@H]1C[C@H](Cl)O2: 61.4

C8H16N6O

CN(C)[C@H](/C=N/O)C(C)(C)n1ncnn1: 0.0
CN(C)[C@H](/C=N\O)C(C)(C)n1ncnn1: 3.4

C4H6BrNO3

O=[N+]([O-])[C@H](Br)C[C@H]1CO1: 0.0
O=[N+]([O-])[C@H](Br)C[C@@H]1CO1: 0.9

C11H16N4O

O=C(Nc1cn[nH]n1)[C@H]1C[C@H]2CCCC[C@H]21: 0.0
O=C(Nc1cn[nH]n1)[C@H]1C[C@@H]2CCCC[C@@H]21: 2.0
O=C(Nc1cn[nH]n1)[C@H]1C[C@H]2CCCC[C@@H]21: 18.6
O=C(Nc1cn[nH]n1)[C@H]1C[C@@H]2CCCC[C@H]21: 22.4